Reaction enthalpies from bond strengths (calculated, isolated molecules, 298.15 K, bond dissociation enthalpies in kJ/mol, ±2 kJ/mol)

CCc1ccc(C(C)(C)C)s1 + Cl → CC(C)(C)Cl + CCc1cccs1: ΔH 20.5 kJ/mol
  broken: C-C in CCc1ccc(C(C)(C)C)s1 438.4, Cl-H in Cl 431.1
  formed: C-Cl in CC(C)(C)Cl 357.3, C-H in CCc1cccs1 491.7